**Calculated conformers (isolated molecules, atoms numbered as in the SMILES, hydrogens last, from a machine-learned potential, ±0.004 eV)**

C(#C[C@]12CCCCCO[C@H]1CCNCO2)c1cnncn1:

conformer,shape,relative energy (eV)
1,differs in other angles,0.000
2,differs in other angles,0.236
3,differs in other angles,0.247
4,differs in other angles,0.260
5,differs in other angles,0.269

C(#C[C@]12CCCCCO[C@@H]1CCNCO2)c1cnncn1:

conformer,shape,relative energy (eV)
1,differs in other angles,0.000
2,differs in other angles,0.088
3,differs in other angles,0.101
4,differs in other angles,0.179
5,differs in other angles,0.316

C(#C[C@]12CCCCN[C@H]1COCCN2)c1ccccn1:

conformer,shape,relative energy (eV)
1,differs in other angles,0.000
2,differs in other angles,0.023
3,differs in other angles,0.078
4,differs in other angles,0.257

C(#C[C@]12CCN[C@H]1CCO2)C1CCCC1:

conformer,shape,relative energy (eV)
1,differs in other angles,0.000
2,differs in other angles,0.054
3,differs in other angles,0.064
4,differs in other angles,0.086
5,differs in other angles,0.093